Car cut from gallium nitride, Ga12N12, computed:

Root-mean-square spreads of the atoms along three axes (Å): as cut 3.6 × 2.6 × 1.6, relaxed 5.0 × 2.2 × 0.8

Energy released: 17.9 eV, ±2%

Heart cut from silicon, H42Si39, heated, 1.5 ps at each temperature:

| temperature (K) | bonds left from before heating | pieces | outcome |
| --- | --- | --- | --- |
| 300 | 100% | 1 | holds its shape |
| 700 | 100% | 1 | holds its shape |
| 1100 | 100% | 1 | holds its shape |
| 1600 | 100% | 1 | holds its shape |
| 2200 | 100% | 1 | holds its shape |

House cut from copper, Cu58, heated, 1.5 ps at each temperature:

temperature (K),bonds left from before heating,pieces,outcome
300,100%,1,holds its shape
700,100%,1,holds its shape
1100,95%,1,holds its shape
1600,70%,1,loses its order
2200,39%,1,loses its order

Ladder cut from potassium bromide, K13Br13:

Root-mean-square spreads of the atoms along three axes (Å): as cut 6.0 × 4.8 × 0.0, relaxed 5.9 × 3.5 × 0.1

Energy released: 7.4 eV, ±2%

As cut (Å):
Br (-6.40, 0.01, 3.20); K (-6.37, 0.04, 6.39); Br (-6.39, -0.04, 9.62); K (-6.41, 0.04, 12.81); Br (-6.37, -0.03, 16.00); K (-6.42, 0.02, 19.18); K (-3.23, 0.01, 3.21); K (-3.22, 0.01, 9.60); K (-3.19, -0.01, 15.98); Br (-0.00, 0.00, 3.20); Br (0.00, 0.04, 9.58); Br (0.01, -0.02, 15.99); Br (3.18, 0.03, 0.00); K (3.19, -0.02, 3.24); Br (3.23, 0.03, 6.38); K (3.17, 0.00, 9.61); Br (3.21, 0.03, 12.79); K (3.20, 0.00, 16.02); Br (3.21, 0.03, 19.20); K (6.39, -0.03, -0.03); Br (6.39, -0.02, 3.22); K (6.40, -0.03, 6.35); Br (6.41, 0.04, 9.58); K (6.43, 0.01, 12.81); Br (6.36, 0.01, 16.01); K (6.37, -0.00, 19.20)

Relaxed (Å):
Br -4.89 0.07 1.77
K -4.69 0.04 4.81
Br -4.51 0.11 7.96
K -4.15 0.12 11.04
Br -4.03 0.12 14.16
K -3.54 0.05 17.15
K -1.88 -0.04 1.46
K -1.35 -0.06 7.71
K -0.79 -0.08 13.99
Br -1.53 -0.17 4.58
Br -1.03 -0.10 10.84
Br -0.57 -0.19 17.10
Br 1.28 0.02 1.13
K 1.58 -0.03 4.32
Br 1.83 0.07 7.47
K 2.14 0.04 10.63
Br 2.36 0.07 13.80
K 2.62 -0.01 17.10
Br 3.36 0.11 20.13
K 4.29 -0.00 1.11
Br 4.80 -0.05 4.09
K 4.94 0.01 7.22
Br 5.31 0.01 10.30
K 5.45 0.02 13.41
Br 5.92 -0.04 16.43
K 6.22 0.06 19.44